Bond strengths (computed, gas phase, 298.15 K, ±0.03 eV):

Clc1ccnc(-c2ccccc2)n1

bond: radicals formed, bond dissociation enthalpy (eV)
C-Cl: [Cl] + [c]1ccnc(-c2ccccc2)n1, 3.985
C-H: Clc1c[c]nc(-c2ccccc2)n1 + [H], 4.637
C-H: Clc1ccnc(-c2c[c]ccc2)n1 + [H], 4.891
C-H: Clc1ccnc(-c2cc[c]cc2)n1 + [H], 4.892
C-H: Clc1ccnc(-c2[c]cccc2)n1 + [H], 4.943
C-H: Clc1[c]cnc(-c2ccccc2)n1 + [H], 5.041
C-C: Clc1ccn[c]n1 + [c]1ccccc1, 5.144

Clc1nccc(Cc2ccccc2)n1

C-H: Clc1nccc([CH]c2ccccc2)n1 + [H], 3.542
C-C: Clc1n[c]ccn1 + [CH2]c1ccccc1, 3.846
C-C: [CH2]c1ccnc(Cl)n1 + [c]1ccccc1, 4.032
C-Cl: [Cl] + [c]1nccc(Cc2ccccc2)n1, 4.052
C-H: Clc1n[c]cc(Cc2ccccc2)n1 + [H], 4.668
C-H: Clc1nccc(Cc2[c]cccc2)n1 + [H], 4.879
C-H: Clc1nccc(Cc2c[c]ccc2)n1 + [H], 4.885
C-H: Clc1nccc(Cc2cc[c]cc2)n1 + [H], 4.899
C-H: Clc1nc[c]c(Cc2ccccc2)n1 + [H], 4.997

FC(F)(F)c1ccnc(-c2ccccc2)n1

C-C: F[C](F)F + [c]1ccnc(-c2ccccc2)n1, 4.391
C-H: FC(F)(F)c1c[c]nc(-c2ccccc2)n1 + [H], 4.596
C-H: FC(F)(F)c1ccnc(-c2cc[c]cc2)n1 + [H], 4.893
C-H: FC(F)(F)c1ccnc(-c2c[c]ccc2)n1 + [H], 4.894
C-H: FC(F)(F)c1ccnc(-c2[c]cccc2)n1 + [H], 4.909
C-H: FC(F)(F)c1[c]cnc(-c2ccccc2)n1 + [H], 5.035
C-F: [F] + F[C](F)c1ccnc(-c2ccccc2)n1, 5.092
C-C: FC(F)(F)c1ccn[c]n1 + [c]1ccccc1, 5.127